Computed conformers of CC(C)CNC(=O)NCBr (isolated molecules, atoms numbered as in the SMILES, hydrogens last, ±0.4 kJ/mol):

conformer,shape,energy above the lowest (kJ/mol)
1,C1-C2-C4-N5 -60°; C2-C4-N5-C6 -76°; C4-N5-C6-O7 -7°; N5-C6-N8-C9 0°; C6-N8-C9-Br10 -73°,0.0
2,C1-C2-C4-N5 -61°; C2-C4-N5-C6 97°; C4-N5-C6-O7 6°; N5-C6-N8-C9 0°; C6-N8-C9-Br10 73°,2.1
3,C1-C2-C4-N5 -174°; C2-C4-N5-C6 -172°; C4-N5-C6-O7 6°; N5-C6-N8-C9 0°; C6-N8-C9-Br10 74°,5.0
4,C1-C2-C4-N5 63°; C2-C4-N5-C6 169°; C4-N5-C6-O7 -6°; N5-C6-N8-C9 2°; C6-N8-C9-Br10 -74°,6.2